**Effects of one substituent, computed (isolated molecules, 298.15 K, ±0.7 kcal/mol)**

Bond dissociation enthalpy:

substituent	molecule	product	bond dissociation enthalpy (kcal/mol)
carboxy	NC(=O)c1cccc(C(=O)NCC(=O)O)c1	NC(=O)c1c[c]ccc1 + O=[C]NCC(=O)O	102.7
amino	NCNC(=O)c1cccc(C(N)=O)c1	NCN[C]=O + NC(=O)c1c[c]ccc1	101.9
bromo	NC(=O)c1cccc(C(=O)NCBr)c1	NC(=O)c1c[c]ccc1 + O=[C]NCBr	103.0
vinyl	C=CCNC(=O)c1cccc(C(N)=O)c1	C=CCN[C]=O + NC(=O)c1c[c]ccc1	101.7
aminomethyl	NCCNC(=O)c1cccc(C(N)=O)c1	NCCN[C]=O + NC(=O)c1c[c]ccc1	101.0

Hydrolysis of the C(=O)-N bond with O:

substituent	molecule	product	reaction enthalpy (kcal/mol)
acetoxy	C=CC(NC(=O)c1ccccc1)OC(C)=O	C=CC(N)OC(C)=O + O=C(O)c1ccccc1	0.8
amino	C=CC(N)NC(=O)c1ccccc1	C=CC(N)N + O=C(O)c1ccccc1	5.3
cyclopropyl	C=CC(NC(=O)c1ccccc1)C1CC1	C=CC(N)C1CC1 + O=C(O)c1ccccc1	4.8
formyl	C=CC(C=O)NC(=O)c1ccccc1	C=CC(N)C=O + O=C(O)c1ccccc1	5.4
isopropyl	C=CC(NC(=O)c1ccccc1)C(C)C	C=CC(N)C(C)C + O=C(O)c1ccccc1	5.7